Heats of reaction (calculated, gas phase, 298.15 K, from a machine-learned potential, ±0.7 kcal/mol)

reaction,heat of reaction (kcal/mol),Gibbs energy of reaction (kcal/mol)
CC(=O)NCc1ncncn1 + O ⇌ CC(=O)O + NCc1ncncn1,5.8,4.4
CC(=O)NCc1ncncn1 + ClCl ⇌ O=C(CCl)NCc1ncncn1 + Cl,-26.7,-25.6